Electron affinities of radicals, computed (gas phase, 298.15 K, ±0.02 eV)

| radical | anion | electron affinity (eV) |
| --- | --- | --- |
| C=CC(C)C[CH]C#N | C=CC(C)C[CH-]C#N | 1.505 |
| C=CC(C)C[CH]C(N)=O | C=CC(C)C[CH-]C(N)=O | 1.519 |
| C=CC(C)C[CH]C(=O)O | C=CC(C)C[CH-]C(=O)O | 1.807 |
| C=CC(C)C[CH]C(C)=O | C=CC(C)C[CH-]C(C)=O | 1.822 |
| [CH2]C(=O)CCC(C)C=C | C=CC(C)CCC([CH2-])=O | 1.904 |
| C=CC(C)CCC([NH])=O | C=CC(C)CCC([NH-])=O | 2.906 |
| [C]#CCCC(C)[N+](=O)[O-] | [C-]#CCCC(C)[N+](=O)[O-] | 3.319 |
| C=CC(C)CCC([O])=O | C=CC(C)CCC(=O)[O-] | 3.412 |